# Deprotonation enthalpies, computed (gas phase, 298.15 K, machine-learned potential, ±0.4 kcal/mol)

## CC(Br)S(C)=O

ion formed: atom | deprotonation enthalpy (kcal/mol)
- C[C-](Br)S(C)=O: C | 365.3
- [CH2-]S(=O)C(C)Br: C | 368.7

## CC(C)(C)C(Br)CS

- CC(C)(C)C(Br)C[S-]: S | 346.3